Geometry (computed, gas phase, Å, at the energy minimum):

35
C11H19F3NP
H -1.105 1.835 -0.950
H -1.295 -1.198 -0.943
H 2.259 -0.768 -1.329
H 0.522 -2.444 0.352
C 0.877 0.427 -2.505
H 3.129 -0.135 1.039
C 2.943 0.855 0.618
C 0.480 -1.491 0.883
P 1.153 1.279 0.551
C 0.479 -0.348 -0.139
C -1.383 0.874 -1.384
H 0.808 -1.618 -1.825
F -3.530 -1.370 0.336
N -1.582 -0.268 0.918
H -1.430 -2.292 1.565
H 1.329 1.372 -2.195
C -2.970 -0.346 1.029
H -0.751 -1.095 2.672
F -3.325 -0.523 2.304
H -0.808 1.453 -3.384
C -0.867 -1.359 1.625
H 1.333 0.156 -3.458
H 3.395 0.914 -0.370
H -1.043 -0.270 -3.169
C 0.821 1.202 2.357
H 1.336 2.053 2.802
H -2.454 0.891 -1.578
H 3.433 1.596 1.250
C -0.629 0.626 -2.697
C 1.183 -0.653 -1.464
H -0.244 1.308 2.546
H 1.327 -1.465 1.568
H 1.193 0.293 2.833
F -3.562 0.762 0.584
C -1.022 -0.254 -0.440

Structure: CP(C)[C@]12CCCC[C@@H]1N(C(F)(F)F)CC2

24
C11H9NO3
H 2.499 4.623 2.007
H -3.115 -0.252 0.594
H -3.630 1.976 1.586
O 2.303 -3.733 -2.714
C -2.611 1.708 1.345
C 0.803 3.180 1.572
C -0.263 2.267 1.296
H -0.125 -2.975 -2.082
C -0.791 -1.231 -0.124
H -1.792 3.573 2.039
C -1.021 0.124 0.468
N 0.387 -1.419 -0.766
C 1.960 -2.567 -2.151
H 1.043 0.766 0.523
C -1.584 2.608 1.600
C 0.012 1.021 0.726
O -1.617 -2.125 -0.030
C 1.706 3.947 1.802
O 2.613 -1.560 -2.253
H 3.133 -3.583 -3.184
H 1.003 -0.655 -0.987
H 0.753 -3.482 -0.659
C -2.333 0.468 0.787
C 0.668 -2.679 -1.393

Structure: C#Cc1cccc(C(=O)NCC(=O)O)c1

28
C10H16N2
H -0.360 1.713 2.515
C 0.299 -0.235 -0.268
H 3.156 0.429 -2.173
C -1.500 -1.964 1.451
C -1.157 -0.588 -0.563
H 1.458 1.111 0.913
H -2.417 0.311 2.539
H 0.665 0.630 -2.257
C -1.869 0.467 1.610
H 3.033 -0.425 -0.570
C 0.404 1.003 0.630
H 0.040 0.005 2.490
H -3.018 -0.960 0.467
N -1.097 -2.883 2.026
H -2.341 1.291 1.074
C 1.077 -0.081 -1.550
H 1.643 -2.219 -1.617
H -1.198 -1.491 -1.173
C -0.413 0.809 1.904
H -1.614 0.224 -1.128
H -0.064 2.988 0.525
H 1.757 -1.377 -3.229
C 2.574 -0.205 -1.523
H 0.519 2.396 -0.865
C -1.973 -0.779 0.722
N -0.092 2.182 -0.087
C 1.737 -1.286 -2.154
H 0.749 -1.065 0.291

Structure: N#C[C@H]1CC[C@H](N)[C@H](C2CC2)C1